# Isomers of C9H14O2 (computed, isolated molecules, 298.15 K, ±0.2 kcal/mol)

isomer,relative enthalpy (kcal/mol)
C=C[C@@H]1CCC(=O)[C@H](OC)C1,0.5
C=C[C@@H]1CCC(=O)[C@@H](OC)C1,0.0